# Effects of one substituent, computed (isolated molecules, 298.15 K, ±1.9 to 4 kJ/mol)

## Addition of methanol to the carbonyl group with CO

substituent: molecule | product | reaction enthalpy (kJ/mol)
- isopropenyl: C=C(C)CC(CC=O)c1ccc(OC)cc1 | C=C(C)CC(CC(O)OC)c1ccc(OC)cc1 | -55
- H: COc1ccc(C(C)CC=O)cc1 | COc1ccc(C(C)CC(O)OC)cc1 | -54
- 2-thienyl: COc1ccc(C(CC=O)Cc2cccs2)cc1 | COc1ccc(C(Cc2cccs2)CC(O)OC)cc1 | -54
- hydroxy: COc1ccc(C(CO)CC=O)cc1 | COc1ccc(C(CO)CC(O)OC)cc1 | -49
- mercapto: COc1ccc(C(CS)CC=O)cc1 | COc1ccc(C(CS)CC(O)OC)cc1 | -47
- methoxymethyl: COCCC(CC=O)c1ccc(OC)cc1 | COCCC(CC(O)OC)c1ccc(OC)cc1 | -45
- cyclobutyl: COc1ccc(C(CC=O)CC2CCC2)cc1 | COc1ccc(C(CC2CCC2)CC(O)OC)cc1 | -44
- methoxy: COCC(CC=O)c1ccc(OC)cc1 | COCC(CC(O)OC)c1ccc(OC)cc1 | -44

## Bond dissociation enthalpy

substituent: molecule | product | bond dissociation enthalpy (kJ/mol)
- trimethylsilyl: C[Si](C)(C)CSC(=O)CC(=O)O | C[Si](C)(C)C[S] + O=[C]CC(=O)O | 312
- chloro: O=C(O)CC(=O)SCCl | O=[C]CC(=O)O + [S]CCl | 312
- H: CSC(=O)CC(=O)O | C[S] + O=[C]CC(=O)O | 315
- ethyl: CCCSC(=O)CC(=O)O | CCC[S] + O=[C]CC(=O)O | 321
- carboxymethyl: O=C(O)CCSC(=O)CC(=O)O | O=C(O)CC[S] + O=[C]CC(=O)O | 322
- 2-furyl: O=C(O)CC(=O)SCc1ccco1 | O=[C]CC(=O)O + [S]Cc1ccco1 | 322
- amino: NCSC(=O)CC(=O)O | NC[S] + O=[C]CC(=O)O | 323

- vinyl: C=CCC(O)CN | C=C[CH]C(O)CN + [H] | 364
- 4-nitrophenyl: NCC(O)Cc1ccc([N+](=O)[O-])cc1 | NCC(O)[CH]c1ccc([N+](=O)[O-])cc1 + [H] | 376
- dimethylamino: CN(C)CC(O)CN | CN(C)[CH]C(O)CN + [H] | 392
- methoxy: COCC(O)CN | CO[CH]C(O)CN + [H] | 401
- chloro: NCC(O)CCl | NCC(O)[CH]Cl + [H] | 411
- cyclopropyl: NCC(O)CC1CC1 | NCC(O)[CH]C1CC1 + [H] | 412
- trifluoromethyl: NCC(O)CC(F)(F)F | NCC(O)[CH]C(F)(F)F + [H] | 428
- H: CC(O)CN | [CH2]C(O)CN + [H] | 430